**Calculated heats of reaction (gas phase, 298.15 K, from a machine-learned potential, ±3 kJ/mol)**

reaction	reaction enthalpy (kJ/mol)	ΔG (kJ/mol)
Nc1cnc(N)nc1 + chlorine, ClCl = Nc1ncc(N)c(Cl)n1 + hydrogen chloride, Cl	-136	-133
Nc1cnc(N)nc1 + nitric acid, O[N+](=O)[O-] = Nc1ncc(N)c([N+](=O)[O-])n1 + water, O	-125	-117
Nc1cnc(S)nc1 + nitric acid, O[N+](=O)[O-] = Nc1cnc(S)nc1[N+](=O)[O-] + water, O	-121	-114
Nc1cnc(S)nc1 + chlorine, ClCl = Nc1cnc(S)nc1Cl + hydrogen chloride, Cl	-134	-131
Nc1cncnc1 + chlorine, ClCl = Nc1cnc(Cl)nc1 + hydrogen chloride, Cl	-123	-121
Nc1cncnc1 + nitric acid, O[N+](=O)[O-] = Nc1cncnc1[N+](=O)[O-] + water, O	-123	-116
Nc1ncc(C=O)cn1 + water, O = Nc1ncc(C(O)O)cn1	-12	37
Nc1ncc(C=O)cn1 + hydrogen peroxide, OO = Nc1ncc(C(=O)O)cn1 + water, O	-366	-361
Nc1ncc(CO)cn1 = Nc1ncc(C=O)cn1 + hydrogen, [H][H]	56	20
Nc1ncc(CO)cn1 + chlorine, ClCl = Nc1ncc(C(O)Cl)cn1 + hydrogen chloride, Cl	-136	-133
Nc1ncc(F)cn1 + chlorine, ClCl = Nc1ncc(F)c(Cl)n1 + hydrogen chloride, Cl	-122	-120
Nc1ncc(F)cn1 + nitric acid, O[N+](=O)[O-] = Nc1ncc(F)c([N+](=O)[O-])n1 + water, O	-92	-88
O=Cc1cnc(O)nc1 + hydrogen cyanide, C#N = N#CC(O)c1cnc(O)nc1	-33	12
O=Cc1cnc(O)nc1 + water, O = Oc1ncc(C(O)O)cn1	-17	30
O=Cc1cncnc1 + chlorine, ClCl = O=Cc1cncnc1Cl + hydrogen chloride, Cl	-123	-121
O=Cc1cncnc1 + hydroxylamine, NO = ON=Cc1cncnc1 + water, O	-58	-53
O=Cc1ncc(O)cn1 + hydrogen, [H][H] = OCc1ncc(O)cn1	-89	-54
O=Cc1ncc(O)cn1 + hydroxylamine, NO = ON=Cc1ncc(O)cn1 + water, O	-63	-54
O=[N+]([O-])c1cncnc1 + 3 hydrogen, [H][H] = Nc1cncnc1 + 2 water, O	-474	-462
O=[N+]([O-])c1cncnc1 + nitric acid, O[N+](=O)[O-] = O=[N+]([O-])c1cnc([N+](=O)[O-])nc1 + water, O	-88	-83
OCc1cnc(O)nc1 = O=Cc1cnc(O)nc1 + hydrogen, [H][H]	61	27
OCc1cnc(O)nc1 + chlorine, ClCl = Oc1ncc(C(O)Cl)cn1 + hydrogen chloride, Cl	-135	-132
OCc1cncnc1 + nitric acid, O[N+](=O)[O-] = O=[N+]([O-])c1ncncc1CO + water, O	-115	-106
OCc1cncnc1 + chlorine, ClCl = OC(Cl)c1cncnc1 + hydrogen chloride, Cl	-134	-131